Calculated positions (Å) and forces (eV/Å, ±0.009), distorted molecules. Atoms in the order of the SMILES, hydrogens last

**C=C(CO/C=C/OC)c1ccncc1**

Energy above the relaxed shape: 0.511 eV

Positions:
C1 -0.719 -1.317 2.130
C2 -0.958 -0.326 1.264
C3 -0.773 1.108 1.681
O4 -0.040 1.869 0.730
C5 1.238 1.390 0.543
C6 1.646 1.114 -0.697
O7 2.883 0.720 -1.082
C8 3.809 0.528 -0.031
C9 -1.432 -0.584 -0.112
C10 -1.076 -1.744 -0.799
C11 -1.547 -1.946 -2.088
N12 -2.333 -1.084 -2.738
C13 -2.662 0.031 -2.081
C14 -2.239 0.328 -0.793
H15 -0.346 -1.106 3.122
H16 -0.911 -2.351 1.879
H17 -0.276 1.139 2.656
H18 -1.733 1.615 1.773
H19 1.849 1.299 1.433
H20 0.969 1.216 -1.533
H21 4.733 0.196 -0.491
H22 4.014 1.647 0.619
H23 3.450 -0.232 0.666
H24 -0.415 -2.471 -0.348
H25 -1.272 -2.841 -2.632
H26 -3.293 0.728 -2.618
H27 -2.533 1.262 -0.338

Forces:
C1 -0.016 0.000 -0.054
C2 -0.007 -0.022 0.008
C3 0.010 0.004 -0.002
O4 -0.002 0.002 -0.021
C5 0.022 0.011 0.058
C6 -0.084 0.004 -0.015
O7 0.303 0.051 0.356
C8 0.323 2.834 1.351
C9 0.007 -0.013 -0.020
C10 0.005 0.009 0.031
C11 0.018 -0.035 -0.006
N12 -0.022 0.022 -0.012
C13 -0.027 0.002 -0.052
C14 0.019 0.015 0.041
H15 0.009 0.006 0.034
H16 0.004 0.007 0.008
H17 -0.003 0.000 0.006
H18 0.003 0.003 0.001
H19 -0.014 -0.007 -0.028
H20 0.003 0.000 -0.006
H21 0.040 0.186 0.056
H22 -0.586 -3.276 -1.862
H23 -0.009 0.202 0.111
H24 -0.003 0.002 -0.004
H25 -0.007 0.010 0.008
H26 0.013 -0.013 0.016
H27 -0.001 -0.003 -0.004

**C#Cc1ccc(OC(F)(F)F)s1**

Energy above the relaxed shape: 1.106 eV

Positions:
C1 -0.583 -1.522 4.016
C2 -0.392 -1.086 2.906
C3 -0.057 -0.493 1.545
C4 0.878 0.141 1.127
C5 0.757 0.492 -0.245
C6 -0.409 0.017 -0.766
O7 -0.943 0.111 -2.028
C8 -0.230 0.762 -2.977
F9 -0.934 0.721 -4.089
F10 0.951 0.192 -3.197
F11 -0.009 2.034 -2.658
S12 -1.367 -0.848 0.365
H13 -0.743 -1.903 4.994
H14 1.719 0.411 1.745
H15 1.490 1.057 -0.796

Forces:
C1 0.006 0.054 -0.191
C2 1.191 1.258 -2.014
C3 -11.113 -8.011 6.528
C4 8.556 5.656 -3.320
C5 -0.031 0.320 -1.126
C6 0.255 0.203 -0.198
O7 0.051 0.043 -0.040
C8 -0.010 0.008 -0.012
F9 0.010 0.001 0.009
F10 0.012 0.001 -0.011
F11 0.000 0.002 -0.008
S12 1.027 0.391 0.543
H13 -0.066 -0.028 -0.017
H14 0.126 0.103 -0.114
H15 -0.018 0.001 -0.029